# Enthalpies of isomers of C8H12O3S (computed, gas phase, 298.15 K, ±0.9 kJ/mol)

| isomer | enthalpy above the lowest of these (kJ/mol) |
| --- | --- |
| CC(=O)C/C=C\C=C/S(C)(=O)=O | 16.3 |
| CC(=O)C/C=C/C=C\S(C)(=O)=O | 7.5 |
| CC(=O)C/C=C\C=C\S(C)(=O)=O | 4.9 |
| CC(=O)C/C=C/C=C/S(C)(=O)=O | 0.0 |